Tautomeric equilibria (calculated, gas phase, 298.15 K, from a machine-learned potential, ±0.3 kcal/mol):

{"tautomer_a": "O=CCCC=O", "tautomer_b": "O=CCC=CO", "delta_h_a_to_b_kcal_per_mol": 7.8, "delta_g_a_to_b_kcal_per_mol": 8.2, "b_at_equilibrium": "<1"}
{"tautomer_a": "OC=CC=CO", "tautomer_b": "O=CCC=CO", "delta_h_a_to_b_kcal_per_mol": -4.4, "delta_g_a_to_b_kcal_per_mol": -4.9, "b_at_equilibrium": ">99"}
{"tautomer_a": "OCC(O)=CCCl", "tautomer_b": "O=C(CO)CCCl", "delta_h_a_to_b_kcal_per_mol": -11.0, "delta_g_a_to_b_kcal_per_mol": -10.8, "b_at_equilibrium": ">99"}
{"tautomer_a": "OC=C(O)CCCl", "tautomer_b": "O=C(CO)CCCl", "delta_h_a_to_b_kcal_per_mol": -8.7, "delta_g_a_to_b_kcal_per_mol": -9.1, "b_at_equilibrium": ">99"}
{"tautomer_a": "O=CC(O)CCCl", "tautomer_b": "O=C(CO)CCCl", "delta_h_a_to_b_kcal_per_mol": -2.9, "delta_g_a_to_b_kcal_per_mol": -3.0, "b_at_equilibrium": ">99"}
{"tautomer_a": "C=CCN=C(O)C(N)C(C)C", "tautomer_b": "C=CCNC(=O)C(N)C(C)C", "delta_h_a_to_b_kcal_per_mol": -13.1, "delta_g_a_to_b_kcal_per_mol": -13.8, "b_at_equilibrium": ">99"}
{"tautomer_a": "C=CCNC(O)=C(N)C(C)C", "tautomer_b": "C=CCNC(=O)C(N)C(C)C", "delta_h_a_to_b_kcal_per_mol": -25.8, "delta_g_a_to_b_kcal_per_mol": -25.7, "b_at_equilibrium": ">99"}
{"tautomer_a": "C=CCNC(O)C(=N)C(C)C", "tautomer_b": "C=CCNC(=O)C(N)C(C)C", "delta_h_a_to_b_kcal_per_mol": -23.8, "delta_g_a_to_b_kcal_per_mol": -23.6, "b_at_equilibrium": ">99"}